## Calculated isomers of C17H30N4O2 (isolated molecules, 298.15 K, from a machine-learned potential, ±0.04 eV)

isomer: relative enthalpy (eV)
O=C(N[C@@H]1NC[C@@H]2CCNC[C@H]2N1)[C@@]12CCCCC[C@@H]1OCC2: 0.000
COc1cncc(CN[C@@H]2CCC[C@@H](C(C)(C)CN(C)C)O2)n1: 1.132
O[C@@H]1C[C@H](CN/C(=N/[C@@]23CCCN[C@@H]2NCC3)C2CCC2)CO1: 1.541